Computed conformers (gas phase, atoms numbered as in the SMILES, hydrogens last, from a machine-learned potential, ±0.1 kcal/mol)

CN(C)CC(=O)O/N=C/Oc1ccccc1

conformer	shape	relative energy (kcal/mol)
1	C1-N2-C4-C5 64°; N2-C4-C5-O6 5°; C4-C5-O7-N8 -170°; C5-O7-N8-C9 -141°; N8-C9-O10-C11 -2°	0.00
2	C1-N2-C4-C5 65°; N2-C4-C5-O6 3°; C4-C5-O7-N8 -178°; C5-O7-N8-C9 -174°; N8-C9-O10-C11 2°	0.27
3	C1-N2-C4-C5 -166°; N2-C4-C5-O6 -3°; C4-C5-O7-N8 -1°; C5-O7-N8-C9 -179°; N8-C9-O10-C11 1°	0.52
4	C1-N2-C4-C5 -69°; N2-C4-C5-O6 -11°; C4-C5-O7-N8 168°; C5-O7-N8-C9 135°; N8-C9-O10-C11 4°	0.74

CN(C)CC(=O)O/N=C/S(C)(=O)=O

conformer	shape	relative energy (kcal/mol)
1	C1-N2-C4-C5 64°; N2-C4-C5-O6 3°; C4-C5-O7-N8 -179°; C5-O7-N8-C9 -178°; N8-C9-S10-C11 0°	0.00
2	C1-N2-C4-C5 71°; N2-C4-C5-O6 3°; C4-C5-O7-N8 -180°; C5-O7-N8-C9 180°; N8-C9-S10-C11 2°	0.65
3	C1-N2-C4-C5 66°; N2-C4-C5-O6 -74°; C4-C5-O7-N8 -176°; C5-O7-N8-C9 -180°; N8-C9-S10-C11 -2°	0.81

CN(C)CC(=O)O/N=C\S(C)(=O)=O

conformer	shape	relative energy (kcal/mol)
1	C1-N2-C4-C5 170°; N2-C4-C5-O6 135°; C4-C5-O7-N8 179°; C5-O7-N8-C9 180°; N8-C9-S10-C11 53°	0.00
2	C1-N2-C4-C5 -65°; N2-C4-C5-O6 -2°; C4-C5-O7-N8 7°; C5-O7-N8-C9 -175°; N8-C9-S10-C11 -53°	1.40
3	C1-N2-C4-C5 71°; N2-C4-C5-O6 0°; C4-C5-O7-N8 -8°; C5-O7-N8-C9 175°; N8-C9-S10-C11 54°	1.96
4	C1-N2-C4-C5 -170°; N2-C4-C5-O6 -119°; C4-C5-O7-N8 17°; C5-O7-N8-C9 -165°; N8-C9-S10-C11 -59°	2.10

CN(C)CC(=O)O/N=C\c1ccco1

conformer	shape	relative energy (kcal/mol)
1	C1-N2-C4-C5 -67°; N2-C4-C5-O6 148°; C4-C5-O7-N8 -178°; C5-O7-N8-C9 -174°; N8-C9-C10-C11 2°	0.00
2	C1-N2-C4-C5 -72°; N2-C4-C5-O6 2°; C4-C5-O7-N8 1°; C5-O7-N8-C9 -180°; N8-C9-C10-C11 -2°	0.71
3	C1-N2-C4-C5 64°; N2-C4-C5-O6 4°; C4-C5-O7-N8 -180°; C5-O7-N8-C9 -178°; N8-C9-C10-C11 -1°	1.02
4	C1-N2-C4-C5 -64°; N2-C4-C5-O6 -8°; C4-C5-O7-N8 174°; C5-O7-N8-C9 174°; N8-C9-C10-C11 0°	1.08

CN(C)CC(=O)O/N=C\c1ccncc1

conformer	shape	relative energy (kcal/mol)
1	C1-N2-C4-C5 -68°; N2-C4-C5-O6 149°; C4-C5-O7-N8 -177°; C5-O7-N8-C9 -173°; N8-C9-C10-C11 -180°	0.00
2	C1-N2-C4-C5 -169°; N2-C4-C5-O6 -153°; C4-C5-O7-N8 176°; C5-O7-N8-C9 170°; N8-C9-C10-C11 6°	0.05
3	C1-N2-C4-C5 -66°; N2-C4-C5-O6 1°; C4-C5-O7-N8 -2°; C5-O7-N8-C9 177°; N8-C9-C10-C11 -178°	0.31
4	C1-N2-C4-C5 -65°; N2-C4-C5-O6 2°; C4-C5-O7-N8 -179°; C5-O7-N8-C9 -178°; N8-C9-C10-C11 -8°	1.03

COC(=O)/C=N/OC(=O)CC(C)=O

conformer	shape	relative energy (kcal/mol)
1	C1-O2-C3-O4 0°; O2-C3-C5-N6 179°; C5-N6-O7-C8 -177°; N6-O7-C8-O9 180°; O7-C8-C10-C11 64°	0.00
2	C1-O2-C3-O4 0°; O2-C3-C5-N6 -1°; C5-N6-O7-C8 176°; N6-O7-C8-O9 180°; O7-C8-C10-C11 -63°	0.22
3	C1-O2-C3-O4 0°; O2-C3-C5-N6 0°; C5-N6-O7-C8 -179°; N6-O7-C8-O9 -175°; O7-C8-C10-C11 -69°	1.52
4	C1-O2-C3-O4 0°; O2-C3-C5-N6 -2°; C5-N6-O7-C8 176°; N6-O7-C8-O9 0°; O7-C8-C10-C11 102°	2.02
5	C1-O2-C3-O4 1°; O2-C3-C5-N6 2°; C5-N6-O7-C8 -179°; N6-O7-C8-O9 1°; O7-C8-C10-C11 -176°	2.11